## Bond lengths and angles (computed, isolated molecules, atoms numbered as in the SMILES, hydrogens last)

### CS(=O)(=O)[C@H]1[C@H](CO)CCS[C@H]1[C@H](O)c1ccnnn1

bond: length (Å)
C1-S2: 1.763
S2=O3: 1.443
S2=O4: 1.440
S2-C5: 1.816
C5-C6: 1.539
C6-C7: 1.530
C7-O8: 1.415
C6-C9: 1.538
C9-C10: 1.517
C10-S11: 1.807
S11-C12: 1.804
C12-C13: 1.548
C13-O14: 1.403
C13-C15: 1.509
C15:C16: 1.387
C16:C17: 1.376
C17:N18: 1.343
N18:N19: 1.313
N19:N20: 1.327
C12-C5: 1.539
N20:C15: 1.329

angle: value (degrees)
C1-S2-O3: 108.8
C1-S2-O4: 107.1
C1-S2-C5: 106.0
O3-S2-O4: 118.2
O3-S2-C5: 109.0
O4-S2-C5: 107.1
S2-C5-C6: 115.6
S2-C5-C12: 106.3
C6-C5-C12: 114.4
C5-C6-C7: 114.9
C5-C6-C9: 108.7
C7-C6-C9: 106.1
C6-C7-O8: 116.6
C6-C9-C10: 115.6

### Cc1ccc(P(C)C)cc1/C=C/[C@H]1CNC[C@H](N)[C@H]1/C=N/O

bond: length (Å)
C1-C2: 1.504
C2:C3: 1.398
C3:C4: 1.386
C4:C5: 1.397
C5-P6: 1.830
P6-C7: 1.839
P6-C8: 1.839
C5:C9: 1.390
C9:C10: 1.403
C10-C11: 1.473
C11=C12: 1.338
C12-C13: 1.506
C13-C14: 1.530
C14-N15: 1.456
N15-C16: 1.455
C16-C17: 1.528
C17-N18: 1.459
C17-C19: 1.526
C19-C20: 1.496
C20=N21: 1.273
N21-O22: 1.406
C10:C2: 1.406
C19-C13: 1.551

angle: value (degrees)
C1-C2-C3: 118.1
C1-C2-C10: 123.6
C3-C2-C10: 118.2
C2-C3-C4: 122.2
C3-C4-C5: 120.2
C4-C5-P6: 124.0
C4-C5-C9: 117.8
P6-C5-C9: 118.3
C5-P6-C7: 100.4
C5-P6-C8: 100.5
C7-P6-C8: 98.8
C5-C9-C10: 122.8
C9-C10-C11: 116.3
C9-C10-C2: 118.7

### Cc1ccc(P(C)C)cc1/C=C\[C@H]1CNC[C@H](N)[C@H]1/C=N/O

bond: length (Å)
C1-C2: 1.502
C2:C3: 1.392
C3:C4: 1.390
C4:C5: 1.395
C5-P6: 1.829
P6-C7: 1.837
P6-C8: 1.842
C5:C9: 1.395
C9:C10: 1.396
C10-C11: 1.474
C11=C12: 1.341
C12-C13: 1.497
C13-C14: 1.537
C14-N15: 1.457
N15-C16: 1.455
C16-C17: 1.528
C17-N18: 1.464
C17-C19: 1.539
C19-C20: 1.496
C20=N21: 1.273
N21-O22: 1.404
C10:C2: 1.406
C19-C13: 1.546

angle: value (degrees)
C1-C2-C3: 120.3
C1-C2-C10: 120.9
C3-C2-C10: 118.7
C2-C3-C4: 121.4
C3-C4-C5: 120.5
C4-C5-P6: 117.5
C4-C5-C9: 118.1
P6-C5-C9: 124.4
C5-P6-C7: 102.1
C5-P6-C8: 99.3
C7-P6-C8: 98.8
C5-C9-C10: 122.0
C9-C10-C11: 120.9
C9-C10-C2: 119.3

### CC(=O)[C@H]1CCC(=O)[C@H](C(C)(C)C)C1

bond: length (Å)
C1-C2: 1.509
C2=O3: 1.212
C2-C4: 1.523
C4-C5: 1.524
C5-C6: 1.534
C6-C7: 1.510
C7=O8: 1.212
C7-C9: 1.525
C9-C10: 1.543
C10-C11: 1.531
C10-C12: 1.529
C10-C13: 1.531
C9-C14: 1.543
C14-C4: 1.534

angle: value (degrees)
C1-C2-O3: 121.0
C1-C2-C4: 117.2
O3-C2-C4: 121.8
C2-C4-C5: 112.3
C2-C4-C14: 111.6
C5-C4-C14: 110.8
C4-C5-C6: 112.0
C5-C6-C7: 110.6
C6-C7-O8: 122.0
C6-C7-C9: 113.8
O8-C7-C9: 124.1
C7-C9-C10: 116.5
C7-C9-C14: 105.4
C10-C9-C14: 114.8

### CC(=O)[C@H]1CCC(=O)[C@@H](C(C)(C)C)C1

bond: length (Å)
C1-C2: 1.507
C2=O3: 1.211
C2-C4: 1.519
C4-C5: 1.521
C5-C6: 1.530
C6-C7: 1.513
C7=O8: 1.212
C7-C9: 1.525
C9-C10: 1.544
C10-C11: 1.532
C10-C12: 1.529
C10-C13: 1.531
C9-C14: 1.541
C14-C4: 1.536

angle: value (degrees)
C1-C2-O3: 121.8
C1-C2-C4: 116.6
O3-C2-C4: 121.6
C2-C4-C5: 111.9
C2-C4-C14: 108.6
C5-C4-C14: 110.4
C4-C5-C6: 110.8
C5-C6-C7: 110.1
C6-C7-O8: 121.5
C6-C7-C9: 114.0
O8-C7-C9: 124.4
C7-C9-C10: 116.2
C7-C9-C14: 106.4
C10-C9-C14: 114.7

### O=C(O)C1=C[C@H]2CC[C@@H]1C2

bond: length (Å)
O1=C2: 1.207
C2-O3: 1.352
C2-C4: 1.464
C4=C5: 1.344
C5-C6: 1.508
C6-C7: 1.558
C7-C8: 1.551
C8-C9: 1.553
C9-C10: 1.536
C9-C4: 1.510
C10-C6: 1.538

angle: value (degrees)
O1-C2-O3: 122.3
O1-C2-C4: 124.5
O3-C2-C4: 113.1
C2-C4-C5: 127.7
C2-C4-C9: 123.8
C5-C4-C9: 107.9
C4-C5-C6: 107.0
C5-C6-C7: 105.4
C5-C6-C10: 100.5
C7-C6-C10: 100.4
C6-C7-C8: 103.1
C7-C8-C9: 102.9
C8-C9-C10: 100.6
C8-C9-C4: 105.6